**Conformers, computed (isolated molecules, atoms numbered as in the SMILES, hydrogens last, machine-learned potential, ±0.1 kcal/mol)**

COC(C)(OC)SC

| conformer | shape | relative energy (kcal/mol) |
| --- | --- | --- |
| 1 | C1-O2-C3-C4 -175°; O2-C3-O5-C6 -65°; O2-C3-S7-C8 49° | 0.00 |
| 2 | C1-O2-C3-C4 52°; O2-C3-O5-C6 50°; O2-C3-S7-C8 -178° | 0.94 |
| 3 | C1-O2-C3-C4 175°; O2-C3-O5-C6 -60°; O2-C3-S7-C8 -97° | 1.10 |
| 4 | C1-O2-C3-C4 -176°; O2-C3-O5-C6 -63°; O2-C3-S7-C8 -167° | 1.25 |
| 5 | C1-O2-C3-C4 54°; O2-C3-O5-C6 -176°; O2-C3-S7-C8 -56° | 2.06 |

COC(C)(OC)[N+](=O)[O-]

| conformer | shape | relative energy (kcal/mol) |
| --- | --- | --- |
| 1 | C1-O2-C3-C4 -51°; O2-C3-O5-C6 -48°; O2-C3-N7-O8 -161° | 0.00 |
| 2 | C1-O2-C3-C4 174°; O2-C3-O5-C6 71°; O2-C3-N7-O8 -11° | 1.06 |
| 3 | C1-O2-C3-C4 -147°; O2-C3-O5-C6 -37°; O2-C3-N7-O8 -68° | 2.60 |
| 4 | C1-O2-C3-C4 174°; O2-C3-O5-C6 65°; O2-C3-N7-O8 -158° | 3.53 |
| 5 | C1-O2-C3-C4 -57°; O2-C3-O5-C6 -176°; O2-C3-N7-O8 -125° | 3.79 |

COC(C)(S)OC

| conformer | shape | relative energy (kcal/mol) |
| --- | --- | --- |
| 1 | C1-O2-C3-C4 177°; O2-C3-S5-H14 -58°; O2-C3-O6-C7 64° | 0.00 |
| 2 | C1-O2-C3-C4 -59°; O2-C3-S5-H14 -29°; O2-C3-O6-C7 58° | 0.34 |
| 3 | C1-O2-C3-C4 -50°; O2-C3-S5-H14 -172°; O2-C3-O6-C7 -50° | 0.67 |
| 4 | C1-O2-C3-C4 -170°; O2-C3-S5-H14 58°; O2-C3-O6-C7 99° | 2.90 |

COC(C=O)(CC(F)(F)F)OC

| conformer | shape | relative energy (kcal/mol) |
| --- | --- | --- |
| 1 | C1-O2-C3-C4 55°; O2-C3-C4-O5 51°; O2-C3-C6-C7 174°; C3-C6-C7-F8 169°; O2-C3-O11-C12 -55° | 0.00 |
| 2 | C1-O2-C3-C4 -167°; O2-C3-C4-O5 -159°; O2-C3-C6-C7 44°; C3-C6-C7-F8 -75°; O2-C3-O11-C12 176° | 2.38 |
| 3 | C1-O2-C3-C4 -53°; O2-C3-C4-O5 -90°; O2-C3-C6-C7 -22°; C3-C6-C7-F8 -53°; O2-C3-O11-C12 61° | 3.31 |
| 4 | C1-O2-C3-C4 178°; O2-C3-C4-O5 -32°; O2-C3-C6-C7 170°; C3-C6-C7-F8 -60°; O2-C3-O11-C12 -54° | 3.41 |
| 5 | C1-O2-C3-C4 -75°; O2-C3-C4-O5 -163°; O2-C3-C6-C7 49°; C3-C6-C7-F8 163°; O2-C3-O11-C12 172° | 4.54 |